Computed enthalpies of isomers (gas phase, 298.15 K)

**CH5NO3SSi (±0.3 kcal/mol)**

isomer	relative enthalpy (kcal/mol)
O=[N+]([O-])CO[SiH2]S	0.0
O=[N+]([O-])[SiH2]OCS	9.4

**C11H20O (±0.2 kcal/mol)**

isomer	relative enthalpy (kcal/mol)
COC[C@H]1CC[C@@H](C2CCC2)C1	0.0
COC[C@H]1CC[C@H](C2CCC2)C1	0.1

**C6H9F3N2O2 (±0.2 kcal/mol)**

isomer	relative enthalpy (kcal/mol)
C/N=C(/CNC(C)=O)OC(F)(F)F	0.0
C/N=C(\CNC(C)=O)OC(F)(F)F	0.6

**C5H8N2 (±0.3 kcal/mol)**

isomer	relative enthalpy (kcal/mol)
CCc1c[nH]cn1	0.0
CC#CCC(=N)N	35.3
CC(=[N+]=[N-])C1CC1	60.1
C#CC/N=C/CN	61.0
C#CC[N@]1C[C@H]1N	74.2

**C13H13NO (±0.2 kcal/mol)**

isomer	relative enthalpy (kcal/mol)
C=C(C#CC)CO/C=C\c1ccncc1	0.0
C=C(C#CC)CO/C=C/c1ccncc1	0.4

**C18H33NO3SSi (±1 kcal/mol)**

isomer	relative enthalpy (kcal/mol)
COC(=O)[C@H]1CC[C@H]([Si](C)(C)C)C[C@@H]1C(=O)N[C@@]1(C)CCCCS1	0.0
CN(C)C[Si](C)(C)[C@]1(C(=O)CO)C[C@@H]2SCO[C@H]3CCCC[C@@H]3[C@H]21	71.0